Bond strengths, computed (gas phase, 298.15 K, some bonds left out, from a machine-learned potential, ±0.6 kcal/mol)

NC(=O)c1cccc(C(=O)OCC(=O)O)c1

bond: radicals formed; bond dissociation enthalpy (kcal/mol)
C-H: NC(=O)c1cc[c]c(C(=O)OCC(=O)O)c1 + [H]; 114.1
C-H: NC(=O)c1c[c]cc(C(=O)OCC(=O)O)c1 + [H]; 113.2
C-H: NC(=O)c1[c]c(C(=O)OCC(=O)O)ccc1 + [H]; 112.1
C-H: NC(=O)c1[c]ccc(C(=O)OCC(=O)O)c1 + [H]; 111.8
O-H: NC(=O)c1cccc(C(=O)OCC([O])=O)c1 + [H]; 111.5
N-H: [NH]C(=O)c1cccc(C(=O)OCC(=O)O)c1 + [H]; 111.1
C-C: NC(=O)c1c[c]ccc1 + O=[C]OCC(=O)O; 109.7
C-O: NC(=O)c1cccc(C(=O)OC[C]=O)c1 + [OH]; 109.2
C-O: NC(=O)c1cccc([C]=O)c1 + [O]CC(=O)O; 101.7
C-C: N[C]=O + O=C(O)COC(=O)c1c[c]ccc1; 101.0
C-N: [NH2] + O=[C]c1cccc(C(=O)OCC(=O)O)c1; 98.9
C-H: NC(=O)c1cccc(C(=O)O[CH]C(=O)O)c1 + [H]; 92.1
C-C: [CH2]OC(=O)c1cccc(C(N)=O)c1 + O=[C]O; 89.8
C-O: NC(=O)c1cccc(C([O])=O)c1 + [CH2]C(=O)O; 83.3

COC=NCc1ccc(OC)cc1

C-H: COC=NCc1c[c]c(OC)cc1 + [H]; 112.4
C-H: COC=NCc1[c]cc(OC)cc1 + [H]; 112.3
C-H: CO[C]=NCc1ccc(OC)cc1 + [H]; 102.7
C-O: COC=NCc1cc[c]cc1 + C[O]; 101.7
C-H: [CH2]OC=NCc1ccc(OC)cc1 + [H]; 99.3
C-O: C[O] + [CH]=NCc1ccc(OC)cc1; 97.9
C-H: [CH2]Oc1ccc(CN=COC)cc1 + [H]; 97.4
C-C: [CH2]N=COC + COc1cc[c]cc1; 93.3
C-H: COC=N[CH]c1ccc(OC)cc1 + [H]; 82.7
C-O: [CH3] + COc1ccc(CN=C[O])cc1; 74.6
C-N: COC=[N] + [CH2]c1ccc(OC)cc1; 69.2
C-O: COC=NCc1ccc([O])cc1 + [CH3]; 63.5

NCC(N)C(=O)OCS

N-H: [NH]C(CN)C(=O)OCS + [H]; 101.6
N-H: [NH]CC(N)C(=O)OCS + [H]; 100.6
C-O: NCC(N)[C]=O + [O]CS; 98.4
C-H: NCC(N)C(=O)O[CH]S + [H]; 97.7
C-H: N[CH]C(N)C(=O)OCS + [H]; 92.9
S-H: NCC(N)C(=O)OC[S] + [H]; 87.8
C-N: [NH2] + [CH2]C(N)C(=O)OCS; 87.5
C-C: N[CH]CN + O=[C]OCS; 86.4
C-N: NC[CH]C(=O)OCS + [NH2]; 82.0
C-H: NC[C](N)C(=O)OCS + [H]; 78.4
C-S: [CH2]OC(=O)C(N)CN + [SH]; 74.8
C-C: [CH2]N + N[CH]C(=O)OCS; 64.2